# Calculated heats of reaction (gas phase, 298.15 K, ±4 kJ/mol)

reaction: reaction enthalpy (kJ/mol)
- CCc1cc2ccc(C#N)cc2o1 + ClCl (chlorine) → CC(Cl)c1cc2ccc(C#N)cc2o1 + Cl (hydrogen chloride): -116
- CCc1cc2ccc(C(=O)O)cc2o1 + ClCl (chlorine) → CC(Cl)c1cc2ccc(C(=O)O)cc2o1 + Cl (hydrogen chloride): -117
- CCc1cc2ccc(C(=O)OC)cc2o1 + C (methane) → CCc1cc2ccc(C)cc2o1 + COC=O (methyl formate): 46
- CCc1cc2ccc(C(N)=O)cc2o1 + ClCl (chlorine) → CCc1cc2ccc(C(N)=O)c(Cl)c2o1 + Cl (hydrogen chloride): -106
- CCc1cc2ccc(C3CC3)cc2o1 + ClCl (chlorine) → CCc1cc2ccc(C3CC3Cl)cc2o1 + Cl (hydrogen chloride): -117
- CCc1cc2ccc(F)cc2o1 + ClCl (chlorine) → Fc1ccc2cc(CCCl)oc2c1 + Cl (hydrogen chloride): -117
- CCc1cc2ccc(N(C)C)cc2o1 + ClCl (chlorine) → CC(Cl)c1cc2ccc(N(C)C)cc2o1 + Cl (hydrogen chloride): -121
- CCc1cc2ccc(O)cc2o1 + ClCl (chlorine) → CCc1cc2c(Cl)cc(O)cc2o1 + Cl (hydrogen chloride): -124